## Calculated bond strengths (gas phase, 298.15 K, ±2 kJ/mol)

### CC(=O)NC(S)NC(=O)c1ccccc1

bond: radicals formed, bond dissociation enthalpy (kJ/mol)
C-H: CC(=O)NC(S)NC(=O)c1c[c]ccc1 + [H], 473
C-H: CC(=O)NC(S)NC(=O)c1cc[c]cc1 + [H], 472
C-H: CC(=O)NC(S)NC(=O)c1[c]cccc1 + [H], 466
N-H: CC(=O)[N]C(S)NC(=O)c1ccccc1 + [H], 449
N-H: CC(=O)NC(S)[N]C(=O)c1ccccc1 + [H], 444
C-C: CC(=O)NC(S)N[C]=O + [c]1ccccc1, 430
C-H: [CH2]C(=O)NC(S)NC(=O)c1ccccc1 + [H], 411
C-N: CC(=O)NC([NH])S + O=[C]c1ccccc1, 398
C-N: C[C]=O + [NH]C(S)NC(=O)c1ccccc1, 397
C-C: [CH3] + O=[C]NC(S)NC(=O)c1ccccc1, 376
C-N: CC([NH])=O + O=C(N[CH]S)c1ccccc1, 372
C-N: CC(=O)N[CH]S + [NH]C(=O)c1ccccc1, 369
C-H: CC(=O)N[C](S)NC(=O)c1ccccc1 + [H], 366
S-H: CC(=O)NC([S])NC(=O)c1ccccc1 + [H], 362
C-S: CC(=O)N[CH]NC(=O)c1ccccc1 + [SH], 265

### CC1COC(N)C1

N-H: CC1COC([NH])C1 + [H], 427
C-H: [CH2]C1COC(N)C1 + [H], 424
C-H: CC1[CH]C(N)OC1 + [H], 415
C-H: C[C]1COC(N)C1 + [H], 403
C-H: CC1[CH]OC(N)C1 + [H], 393
C-H: CC1CO[C](N)C1 + [H], 392
C-C: [CH3] + NC1C[CH]CO1, 368
C-N: CC1C[CH]OC1 + [NH2], 367

### CC(=O)OC1CCCC(F)O1

C-F: CC(=O)OC1CCC[CH]O1 + [F], 495
C-H: CC(=O)OC1[CH]CCC(F)O1 + [H], 423
C-H: CC(=O)OC1CC[CH]C(F)O1 + [H], 421
C-H: CC(=O)OC1C[CH]CC(F)O1 + [H], 419
C-H: CC(=O)OC1CCC[C](F)O1 + [H], 416
C-H: CC(=O)O[C]1CCCC(F)O1 + [H], 415
C-H: [CH2]C(=O)OC1CCCC(F)O1 + [H], 413
C-O: C[C]=O + [O]C1CCCC(F)O1, 405
C-C: [CH3] + O=[C]OC1CCCC(F)O1, 393
C-O: CC([O])=O + FC1CCC[CH]O1, 381

### CSc1nc([N+](=O)[O-])co1

C-H: CSc1nc([N+](=O)[O-])[c]o1 + [H], 519
C-H: [CH2]Sc1nc([N+](=O)[O-])co1 + [H], 405
C-S: C[S] + O=[N+]([O-])c1co[c]n1, 403
C-N: CSc1n[c]co1 + O=[N+][O-], 311
C-S: [CH3] + O=[N+]([O-])c1coc([S])n1, 300